**Bond strengths (calculated, gas phase, 298.15 K, from a machine-learned potential, ±2 kJ/mol)**

**C=CCC(=O)C1CO1**

bond: radicals formed, bond dissociation enthalpy (kJ/mol)
- C-H: [CH]=CCC(=O)C1CO1 + [H], 464.2
- C-H: C=[C]CC(=O)C1CO1 + [H], 457.4
- C-H: C=CCC(=O)C1[CH]O1 + [H], 434.6
- C-H: C=CCC(=O)[C]1CO1 + [H], 408.9
- C-C: [CH]=C + [CH2]C(=O)C1CO1, 391.2
- C-C: C=CC[C]=O + [CH]1CO1, 370.6
- C-H: C=C[CH]C(=O)C1CO1 + [H], 333.9
- C-C: [CH2]C=C + O=[C]C1CO1, 296.0

**CC(=O)NC(=O)C1CO1**

- N-H: CC(=O)[N]C(=O)C1CO1 + [H], 489.9
- C-H: CC(=O)NC(=O)C1[CH]O1 + [H], 440.0
- C-N: CC([NH])=O + O=[C]C1CO1, 432.8
- C-H: CC(=O)NC(=O)[C]1CO1 + [H], 428.9
- C-N: C[C]=O + [NH]C(=O)C1CO1, 427.8
- C-H: [CH2]C(=O)NC(=O)C1CO1 + [H], 408.8
- C-C: CC(=O)N[C]=O + [CH]1CO1, 391.4
- C-C: [CH3] + O=[C]NC(=O)C1CO1, 382.2

**CC(=O)OC(=O)C1CO1**

- C-H: CC(=O)OC(=O)C1[CH]O1 + [H], 438.7
- C-H: CC(=O)OC(=O)[C]1CO1 + [H], 418.1
- C-H: [CH2]C(=O)OC(=O)C1CO1 + [H], 412.1
- C-C: CC(=O)O[C]=O + [CH]1CO1, 389.4
- C-C: [CH3] + O=[C]OC(=O)C1CO1, 386.8
- C-O: C[C]=O + [O]C(=O)C1CO1, 382.8
- C-O: CC([O])=O + O=[C]C1CO1, 376.0

**CC(C)C(=O)C1CO1**

- C-H: CC(C)C(=O)C1[CH]O1 + [H], 435.7
- C-H: [CH2]C(C)C(=O)C1CO1 + [H], 423.5
- C-H: CC(C)C(=O)[C]1CO1 + [H], 409.8
- C-H: C[C](C)C(=O)C1CO1 + [H], 376.9
- C-C: CC(C)[C]=O + [CH]1CO1, 370.7
- C-C: C[CH]C + O=[C]C1CO1, 352.5
- C-C: [CH3] + C[CH]C(=O)C1CO1, 332.3